Electron affinities of radicals, calculated (gas phase, 298.15 K, from a machine-learned potential, ±0.5 kcal/mol)

radical	anion	electron affinity (kcal/mol)
O[N]C1CCCCC1	O[N-]C1CCCCC1	7.5
[O]NC1CCCCC1	[O-]NC1CCCCC1	10.7
CCC#C[CH]C(C)=O	CCC#C[CH-]C(C)=O	43.4
[CH2]C(=O)CC#CCC	[CH2-]C(=O)CC#CCC	44.7
NC(Br)CC[S]	NC(Br)CC[S-]	53.8
CC(S)C[S]	CC(S)C[S-]	56.0
CC([S])CS	CC([S-])CS	57.4